Calculated isomers (isolated molecules, 298.15 K):

**C7H8N2OS (±0.2 kcal/mol)**

isomer	relative enthalpy (kcal/mol)
NC(=O)[C@H]1N[C@@H]1c1cccs1	0.0
NC(=O)[C@H]1N[C@H]1c1cccs1	1.4

**C7H11ClO2 (±0.2 kcal/mol)**

isomer	relative enthalpy (kcal/mol)
CC(=O)[C@H]1CCC[C@H](Cl)O1	0.0
CC(=O)[C@H]1CCC[C@@H](Cl)O1	2.5

**C8H13NO2 (±0.5 kcal/mol)**

isomer	relative enthalpy (kcal/mol)
C=C[C@H]1CCN(CO)C(=O)C1	0.0
CC(=O)CC(=O)NCC1CC1	5.5
CC(=O)C/C=C/C(=O)CCN	10.8
C=C(C)[C@H]1NC(=O)[C@@H]1CCO	13.1